Computed heats of reaction (isolated molecules, 298.15 K, from a machine-learned potential, ±3 kJ/mol):

reaction	type	ΔH (kJ/mol)	ΔG (kJ/mol)
NNc1nnc([N+](=O)[O-])[nH]1 + water, O = NNc1nnc[nH]1 + nitric acid, O[N+](=O)[O-]	reverse of the nitration of the aromatic ring with nitric acid	102	96
NNc1nnc(Cl)cc1S + hydrogen chloride, Cl = NNc1nnccc1S + chlorine, ClCl	reverse of the chlorination of the aromatic ring	120	118
N#CC(O)n1nnc(NN)n1 = NNc1nnn(C=O)n1 + hydrogen cyanide, C#N	reverse of the addition of hydrogen cyanide to the carbonyl group	22	-23